**Reaction enthalpies from bond strengths (calculated, gas phase, 298.15 K, bond dissociation enthalpies in kcal/mol, ±0.5 kcal/mol)**

C=C(C)CNC(=O)CN + S -> NS + C=C(C)CNC(C)=O
Broken: N-C in C=C(C)CNC(=O)CN 84.3, S-H in S 90.9
Formed: N-S in NS 66.6, C-H in C=C(C)CNC(C)=O 98.5
ΔH = 175.2 - 165.1 = 10.1 kcal/mol